Enthalpies of isomers, computed (gas phase, 298.15 K)

**C9H8ClNO2 (±0.2 kcal/mol)**

isomer,relative enthalpy (kcal/mol)
O=C(CCl)/N=C/Oc1ccccc1,0.0
O=C(CCl)/N=C\Oc1ccccc1,1.6

**C9H8ClN3O6 (±0.3 kcal/mol)**

isomer,relative enthalpy (kcal/mol)
COC(=O)[C@@H](OC(=O)c1nnoc1C#N)[C@@H](Cl)OC,0.3
COC(=O)[C@@H](OC(=O)c1nnoc1C#N)[C@H](Cl)OC,0.0

**C14H18 (±0.6 kcal/mol)**

isomer,relative enthalpy (kcal/mol)
CC(C)(C)C=C=CCc1ccccc1,16.7
Cc1ccc(/C=C/C=C/C(C)C)cc1,0.0